**Conformers, calculated (gas phase, atoms numbered as in the SMILES, hydrogens last, from a machine-learned potential, ±0.1 kcal/mol)**

**C#C[C@H]1N[C@H]1B(O)O**

conformer,shape,ΔE (kcal/mol)
1,N4-C5-B6-O7 4°; C5-B6-O7-H13 -1°; C5-B6-O8-H14 -179°; hydrogen bond O7-H···N4 2.27 Å,0.00
2,N4-C5-B6-O7 -128°; C5-B6-O7-H13 180°; C5-B6-O8-H14 12°,1.05
3,N4-C5-B6-O7 51°; C5-B6-O7-H13 13°; C5-B6-O8-H14 1°,3.39
4,N4-C5-B6-O7 6°; C5-B6-O7-H13 175°; C5-B6-O8-H14 180°,4.54

**C#C[C@H]1N[C@@H]1C#CC**

conformer,shape,ΔE (kcal/mol)
1,differs in other angles,0.00
2,differs in other angles,0.06

**C#C[C@H]1N[C@@H]1C(C)=O**

conformer,shape,ΔE (kcal/mol)
1,N4-C5-C6-C7 164°; hydrogen bond N4-H···O8 2.28 Å,0.00
2,N4-C5-C6-C7 -16°,1.73
3,N4-C5-C6-C7 -32°,1.83

**C#C[C@H]1N[C@H]1C(F)(F)F**

conformer,shape,ΔE (kcal/mol)
1,N4-C5-C6-F7 26°,0.00
2,N4-C5-C6-F7 -88°,1.00

**C#C[C@H]1N[C@@H]1C(F)(F)F**

conformer,shape,ΔE (kcal/mol)
1,N4-C5-C6-F7 79°,0.00
2,N4-C5-C6-F7 83°,0.98

**C#C[C@H]1N[C@@H]1C(F)F**

conformer,shape,ΔE (kcal/mol)
1,N4-C5-C6-F7 88°,0.00
2,N4-C5-C6-F7 82°,1.37
3,N4-C5-C6-F7 -164°,2.59